Distorted molecules, calculated positions (pm) and forces (nN, ±0.014). Atoms in the order of the SMILES, hydrogens last

**CN(/C=C\[S@@](C)=O)CCl**

Energy above the relaxed shape: 286 zJ

atom  x (pm)  y (pm)  z (pm)  Fx (nN)  Fy (nN)  Fz (nN)
C1    -113.6  -105.3  99.5    -3.590   1.281    -2.935
N2    1.2     -43.2   139.6   7.019    2.637    8.654
C3    95.1    18.2    66.4    -7.503   -2.586   -11.357
C4    87.5    33.9    -76.7   2.856    0.626    5.522
S5    -39.6   -28.4   -180.5  1.938    0.655    -1.704
C6    9.3     88.7    -316.7  -6.429   -4.632   1.131
O7    0.5     -163.4  -232.5  -0.539   0.796    0.483
C8    16.8    1.9     287.6   -11.181  -4.649   -4.747
Cl9   -92.8   145.6   307.9   1.115    -0.370   0.480
H10   -183.7  -24.4   68.2    -0.268   -1.226   0.034
H11   -155.9  -156.5  182.6   -0.599   -1.183   0.589
H12   -93.2   -167.2  11.0    -0.372   -0.367   0.813
H13   171.1   54.1    116.9   5.885    2.942    3.488
H14   179.7   82.6    -118.3  -1.769   -1.054   0.063
H15   101.9   61.0    -341.2  5.797    -1.253   -1.583
H16   -62.2   62.6    -393.0  -0.028   -0.049   -0.844
H17   -6.4    184.2   -288.2  -0.255   5.000    1.650
H18   110.6   17.7    310.5   7.313    2.151    1.419
H19   -25.9   -77.9   354.1   0.612    1.284    -1.155

**C[S@@](=O)/C(=C\CCl)C1CC1**

Energy above the relaxed shape: 1129 zJ

atom  x (pm)  y (pm)  z (pm)  Fx (nN)  Fy (nN)  Fz (nN)
C1    144.5   120.1   107.2   -0.059   12.254   5.608
S2    1.5     51.6    178.8   -3.600   3.223    2.073
O3    -104.8  162.7   197.4   3.490    -2.449   0.309
C4    -42.2   -16.9   31.4    -1.941   -10.409  -5.796
C5    -17.3   -171.8  7.3     -0.168   19.372   13.461
C6    47.0    -247.9  99.7    4.817    1.701    9.616
Cl7   227.1   -262.3  66.6    2.184    1.184    -0.436
C8    -120.5  70.6    -70.4   1.620    3.016    10.464
C9    -158.3  20.2    -196.9  -0.017   13.146   2.948
C10   -41.8   131.9   -175.4  7.703    -3.989   -5.773
H11   197.6   180.1   204.1   -2.291   -2.192   -3.167
H12   118.6   219.4   46.0    0.868    -4.475   0.925
H13   222.7   59.4    88.0    3.197    -3.764   -2.638
H14   -41.9   -198.4  -74.6   -4.924   -5.942   -16.485
H15   46.0    -203.4  217.2   -0.459   -2.209   -5.309
H16   45.1    -349.6  95.5    -3.063   -4.270   0.324
H17   -177.7  160.1   -13.6   1.108    -4.436   -1.828
H18   -220.4  96.6    -222.6  -5.547   0.082    -3.405
H19   -145.0  -68.7   -225.2  1.529    -10.301  -4.333
H20   58.9    60.0    -208.6  -3.846   4.570    2.011
H21   -43.0   242.0   -216.1  -0.600   -4.112   1.430

**NCC[SiH3]**

Energy above the relaxed shape: 324 zJ

atom  x (pm)  y (pm)  z (pm)  Fx (nN)  Fy (nN)  Fz (nN)
N1    13.3    19.8    160.6   -0.950   1.865    -4.734
C2    -72.4   -56.7   76.0    14.148   -8.526   0.867
C3    3.7     -75.1   -55.3   -15.017  6.402    -3.297
Si4   36.0    82.6    -138.5  0.896    4.265    -1.380
H5    104.2   -12.8   167.4   2.483    -1.061   0.928
H6    -31.3   49.1    238.0   -1.623   1.694    5.372
H7    -70.5   -159.9  115.7   -1.913   0.239    0.005
H8    -158.2  -19.8   65.2    -10.913  4.770    -1.290
H9    -58.8   -133.1  -129.5  0.236    0.826    1.148
H10   80.6    -125.0  -56.1   13.100   -8.448   1.606
H11   -83.4   178.9   -111.9  1.461    -1.149   -0.404
H12   51.0    70.7    -294.7  -0.118   -0.019   2.248
H13   165.9   149.8   -81.1   -1.791   -0.854   -1.068